## Reaction enthalpies from bond strengths (calculated, isolated molecules, 298.15 K, bond dissociation enthalpies in kcal/mol, ±0.5 kcal/mol)

C=CCn1cccc1 + F -> FCn1cccc1 + C=C; broken C-C in C=CCn1cccc1 93.9, F-H in F 136.3; formed C-F in FCn1cccc1 107.9, C-H in C=C 110.5; ΔH 230.2 - 218.4 = 11.8 kcal/mol

CC(=O)Cn1cccc1 + N -> CN + O=CCn1cccc1; broken C-C in CC(=O)Cn1cccc1 86.3, N-H in N 107.2; formed C-N in CN 84.2, C-H in O=CCn1cccc1 90.0; ΔH 193.5 - 174.2 = 19.3 kcal/mol

CC(C)(C)n1cccc1 + Br -> Brn1cccc1 + CC(C)C; broken N-C in CC(C)(C)n1cccc1 78.3, Br-H in Br 87.2; formed N-Br in Brn1cccc1 38.6, C-H in CC(C)C 96.8; ΔH 165.5 - 135.4 = 30.1 kcal/mol

CC(C)n1cccc1 + ClCl -> CCl + CC(Cl)n1cccc1; broken C-C in CC(C)n1cccc1 82.6, Cl-Cl in ClCl 57.8; formed C-Cl in CCl 83.6, C-Cl in CC(Cl)n1cccc1 77.2; ΔH 140.4 - 160.8 = -20.4 kcal/mol